## Heats of reaction, computed (isolated molecules, 298.15 K, from a machine-learned potential, ±0.03 eV)

reaction,type,ΔH (eV),Gibbs energy of reaction (eV),log10 K
COC1COC(F)C1 + ClCl ⇌ COC1COC(F)(Cl)C1 + Cl,chlorination of a saturated carbon,-1.285,-1.276,21.6
CC(C)CC(C)(C)C#N + ClCl ⇌ CC(C)(Cl)CC(C)(C)C#N + Cl,chlorination of a saturated carbon,-1.359,-1.304,22.0
C=CCC(=NO)OC + [H][H] ⇌ CCCC(=NO)OC,hydrogenation of the C=C bond,-1.340,-0.967,16.3
CCCOCC(F)(F)F + ClCl ⇌ FC(F)(F)COCCCCl + Cl,chlorination of a saturated carbon,-1.260,-1.213,20.5